Calculated bond lengths and angles (gas phase, atoms numbered as in the SMILES, hydrogens last)

O=S(=O)(Nc1ccc2ccccc2c1)[C@H]1C[C@H]2CCN[C@@H]2C1:

bond: length (Å)
O1=S2: 1.429
S2=O3: 1.426
S2-N4: 1.649
N4-C5: 1.416
C5:C6: 1.417
C6:C7: 1.368
C7:C8: 1.416
C8:C9: 1.416
C9:C10: 1.371
C10:C11: 1.413
C11:C12: 1.371
C12:C13: 1.418
C13:C14: 1.417
S2-C15: 1.776
C15-C16: 1.557
C16-C17: 1.519
C17-C18: 1.517
C18-C19: 1.554
C19-N20: 1.493
N20-C21: 1.451
C21-C22: 1.517
C14:C5: 1.374
C22-C15: 1.562
C13:C8: 1.418
C21-C17: 1.512

angle: value (degrees)
O1-S2-O3: 120.8
O1-S2-N4: 104.5
O1-S2-C15: 109.4
O3-S2-N4: 108.5
O3-S2-C15: 107.6
N4-S2-C15: 104.8
S2-N4-C5: 123.2
N4-C5-C6: 117.4
N4-C5-C14: 122.3
C6-C5-C14: 120.2
C5-C6-C7: 120.4
C6-C7-C8: 120.8
C7-C8-C9: 122.1
C7-C8-C13: 118.5

O=S(=O)(Nc1ccc2ccccc2c1)[C@H]1C[C@@H]2CCN[C@H]2C1:

bond: length (Å)
O1=S2: 1.427
S2=O3: 1.428
S2-N4: 1.653
N4-C5: 1.420
C5:C6: 1.417
C6:C7: 1.369
C7:C8: 1.417
C8:C9: 1.416
C9:C10: 1.371
C10:C11: 1.413
C11:C12: 1.371
C12:C13: 1.417
C13:C14: 1.416
S2-C15: 1.777
C15-C16: 1.565
C16-C17: 1.517
C17-C18: 1.516
C18-C19: 1.551
C19-N20: 1.494
N20-C21: 1.450
C21-C22: 1.519
C14:C5: 1.373
C22-C15: 1.554
C13:C8: 1.418
C21-C17: 1.512

angle: value (degrees)
O1-S2-O3: 120.9
O1-S2-N4: 108.2
O1-S2-C15: 107.5
O3-S2-N4: 104.8
O3-S2-C15: 109.3
N4-S2-C15: 105.0
S2-N4-C5: 121.6
N4-C5-C6: 119.8
N4-C5-C14: 119.8
C6-C5-C14: 120.4
C5-C6-C7: 119.6
C6-C7-C8: 121.5
C7-C8-C9: 122.1
C7-C8-C13: 118.7

O=S(=O)(Nc1ccc2ccccc2c1)[C@H]1C[C@@H]2CCN[C@@H]2C1:

bond: length (Å)
O1=S2: 1.426
S2=O3: 1.428
S2-N4: 1.655
N4-C5: 1.419
C5:C6: 1.417
C6:C7: 1.369
C7:C8: 1.417
C8:C9: 1.416
C9:C10: 1.371
C10:C11: 1.413
C11:C12: 1.371
C12:C13: 1.417
C13:C14: 1.415
S2-C15: 1.772
C15-C16: 1.527
C16-C17: 1.536
C17-C18: 1.536
C18-C19: 1.528
C19-N20: 1.464
N20-C21: 1.470
C21-C22: 1.529
C14:C5: 1.373
C22-C15: 1.531
C13:C8: 1.418
C21-C17: 1.567

angle: value (degrees)
O1-S2-O3: 121.1
O1-S2-N4: 108.3
O1-S2-C15: 107.4
O3-S2-N4: 104.7
O3-S2-C15: 109.6
N4-S2-C15: 104.5
S2-N4-C5: 120.9
N4-C5-C6: 119.8
N4-C5-C14: 119.8
C6-C5-C14: 120.3
C5-C6-C7: 119.6
C6-C7-C8: 121.5
C7-C8-C9: 122.2
C7-C8-C13: 118.7

CC(=O)O[C@H]1CC[C@H](S)C1=O:

bond: length (Å)
C1-C2: 1.496
C2=O3: 1.205
C2-O4: 1.349
O4-C5: 1.424
C5-C6: 1.524
C6-C7: 1.536
C7-C8: 1.530
C8-S9: 1.803
C8-C10: 1.521
C10=O11: 1.201
C10-C5: 1.535

angle: value (degrees)
C1-C2-O3: 126.0
C1-C2-O4: 111.0
O3-C2-O4: 123.0
C2-O4-C5: 115.3
O4-C5-C6: 116.7
O4-C5-C10: 113.6
C6-C5-C10: 105.2
C5-C6-C7: 102.8
C6-C7-C8: 103.8
C7-C8-S9: 113.8
C7-C8-C10: 103.8
S9-C8-C10: 113.2
C8-C10-O11: 126.9
C8-C10-C5: 107.9

CC(=O)O[C@H]1CC[C@@H](S)C1=O:

bond: length (Å)
C1-C2: 1.497
C2=O3: 1.201
C2-O4: 1.358
O4-C5: 1.414
C5-C6: 1.517
C6-C7: 1.535
C7-C8: 1.535
C8-S9: 1.819
C8-C10: 1.526
C10=O11: 1.202
C10-C5: 1.526

angle: value (degrees)
C1-C2-O3: 126.1
C1-C2-O4: 110.4
O3-C2-O4: 123.5
C2-O4-C5: 115.6
O4-C5-C6: 113.3
O4-C5-C10: 111.3
C6-C5-C10: 103.6
C5-C6-C7: 102.0
C6-C7-C8: 104.7
C7-C8-S9: 109.3
C7-C8-C10: 104.1
S9-C8-C10: 108.2
C8-C10-O11: 126.4
C8-C10-C5: 108.0

c1ccc2cc3ncccc3cc2c1:

bond: length (Å)
C1:C2: 1.424
C2:C3: 1.364
C3:C4: 1.427
C4:C5: 1.396
C5:C6: 1.393
C6:N7: 1.376
N7:C8: 1.305
C8:C9: 1.425
C9:C10: 1.361
C10:C11: 1.423
C11:C12: 1.395
C12:C13: 1.395
C13:C14: 1.427
C14:C1: 1.363
C13:C4: 1.432
C11:C6: 1.429

angle: value (degrees)
C2-C1-C14: 120.4
C1-C2-C3: 120.5
C2-C3-C4: 120.8
C3-C4-C5: 121.7
C3-C4-C13: 118.7
C5-C4-C13: 119.6
C4-C5-C6: 121.0
C5-C6-N7: 118.2
C5-C6-C11: 119.4
N7-C6-C11: 122.4
C6-N7-C8: 117.5
N7-C8-C9: 124.6
C8-C9-C10: 118.9
C9-C10-C11: 119.2